## Computed enthalpies of isomers (gas phase, 298.15 K)

### C12H24BNO3Si (±0.3 kcal/mol)

isomer	relative enthalpy (kcal/mol)
C[Si](C)(C)[C@]12CCC[C@H]1[C@@H](/C=N/O)C[C@@H]2B(O)O	4.6
C[Si](C)(C)[C@]12CCC[C@H]1[C@H](/C=N\O)C[C@@H]2B(O)O	2.7
C[Si](C)(C)[C@]12CCC[C@H]1[C@@H](/C=N\O)C[C@H]2B(O)O	0.8
C[Si](C)(C)[C@]12CCC[C@H]1[C@H](/C=N/O)C[C@@H]2B(O)O	0.0

### C11H16N2O2 (±0.7 kcal/mol)

isomer	relative enthalpy (kcal/mol)
Cc1ccc(C(C)(C)CN)cc1[N+](=O)[O-]	59.5
C[C@H]([C@H]1CN[C@H]2OCO[C@@H]12)n1cccc1	23.8
CC(C)(C)NC(=O)NOc1ccccc1	21.1
COc1ccc(CC(=N)OCCN)cc1	20.1
c1cc(OC[C@H]2CCCOCC2)ncn1	18.7
COCNC(=O)[C@H](N)Cc1ccccc1	0.0

### C13H15NO2 (±0.3 kcal/mol)

isomer	relative enthalpy (kcal/mol)
C=C(CO/C=C/c1ccc(C)cc1)C(N)=O	1.0
C=C(CO/C=C\c1ccc(C)cc1)C(N)=O	0.0

### C18H29N3 (±0.3 kcal/mol)

isomer	relative enthalpy (kcal/mol)
c1nc(NC[C@H]2CC[C@@]34CCCC[C@H]3CCC[C@@H]4C2)c[nH]1	7.5
c1nc(NC[C@H]2CC[C@]34CCCC[C@@H]3CCC[C@H]4C2)c[nH]1	5.5
c1nc(NC[C@H]2CC[C@@]34CCCC[C@H]3CCC[C@H]4C2)c[nH]1	0.3
c1nc(NC[C@H]2CC[C@]34CCCC[C@H]3CCC[C@@H]4C2)c[nH]1	0.0

### C9H6ClNO2 (±0.6 kcal/mol)

isomer	relative enthalpy (kcal/mol)
Clc1cc(Oc2ccncc2)co1	48.5
O=C(O)n1ccc2cccc(Cl)c21	0.0

### C6H14O (±0.3 kcal/mol)

isomer	relative enthalpy (kcal/mol)
CCCOCCC	7.3
COCC(C)(C)C	6.0
CCOCC(C)C	5.5
CCCCCCO	1.5
CC(C)[C@H](C)CO	0.0

### C9H15NO3 (±0.2 kcal/mol)

isomer	relative enthalpy (kcal/mol)
COC(=O)[C@H]1CCC[C@H](C(N)=O)C1	0.5
COC(=O)[C@H]1CCC[C@@H](C(N)=O)C1	0.0

### C13H13NO2 (±0.3 kcal/mol)

isomer	relative enthalpy (kcal/mol)
C#CCCC(=O)O/N=C\Cc1ccccc1	0.6
C#CCCC(=O)O/N=C/Cc1ccccc1	0.0